Distorted molecules: calculated positions (Å) and forces (eV/Å, ±0.009); atoms in the order of the SMILES, hydrogens last

## C[C@H](O)CP(C)C

Energy above the relaxed shape: 5.505 eV

C1: at (2.605, 0.341, 0.713); force (2.838, -13.666, -2.010)
C2: at (1.506, -0.063, -0.223); force (1.456, 7.293, -1.247)
O3: at (1.807, 0.900, -1.314); force (-2.081, -0.924, -2.519)
C4: at (0.150, 0.329, 0.151); force (6.759, 3.362, 10.349)
P5: at (-1.093, 0.101, -0.814); force (-7.141, 3.076, -3.599)
C6: at (-1.490, -1.515, -0.514); force (-3.782, -4.276, 0.359)
C7: at (-2.389, 0.934, 0.345); force (-3.857, -6.888, -2.468)
H8: at (2.761, 1.220, 0.973); force (0.491, 7.885, 2.711)
H9: at (2.660, -0.575, 1.479); force (-0.363, 2.636, -0.440)
H10: at (3.743, -0.026, 0.219); force (-3.225, 1.267, 0.686)
H11: at (1.469, -0.978, -0.555); force (0.899, -5.202, -1.714)
H12: at (0.983, 0.899, -1.954); force (2.385, 0.019, 1.748)
H13: at (0.099, -0.125, 1.220); force (-0.821, 0.178, -1.286)
H14: at (0.443, 1.444, 0.560); force (-1.677, -1.992, -1.481)
H15: at (-2.427, -1.865, -1.132); force (1.465, 0.984, 1.128)
H16: at (-0.757, -2.085, -0.996); force (1.427, -1.298, -0.381)
H17: at (-1.680, -1.915, 0.535); force (0.512, 0.821, -1.091)
H18: at (-2.335, 1.886, 0.213); force (0.681, 6.057, 0.121)
H19: at (-2.438, 0.480, 1.335); force (0.443, 0.458, 0.017)
H20: at (-3.615, 0.737, -0.121); force (3.593, 0.208, 1.115)

## CC(=O)c1nccc([N+](=O)[O-])n1

Energy above the relaxed shape: 7.552 eV

C1: at (-2.280, 1.508, -0.803); force (10.289, -5.341, -1.936)
C2: at (-1.871, 0.542, 0.541); force (-11.292, 6.549, -2.655)
O3: at (-2.903, 0.512, 1.253); force (3.141, -1.337, 0.201)
C4: at (-0.632, 0.023, 0.626); force (0.782, -3.189, 1.253)
N5: at (-0.481, -0.752, 1.721); force (4.237, -0.806, 0.920)
C6: at (0.751, -1.321, 1.879); force (-0.239, 2.330, -6.945)
C7: at (1.848, -1.285, 0.600); force (-29.526, 7.419, 1.458)
C8: at (1.207, -0.430, -0.330); force (4.859, -3.319, 0.114)
N9: at (2.330, -0.348, -1.400); force (-3.953, 3.191, -2.581)
O10: at (1.925, 0.302, -2.360); force (0.221, 0.025, -0.495)
O11: at (3.425, -0.783, -1.307); force (1.640, -1.317, 1.242)
N12: at (0.002, 0.136, -0.496); force (4.119, -0.544, -0.089)
H13: at (-3.115, 1.960, -0.831); force (-6.317, 2.548, 0.697)
H14: at (-2.146, 0.746, -1.831); force (-0.441, 2.366, 2.891)
H15: at (-1.439, 2.306, -0.913); force (-1.310, -1.422, -0.046)
H16: at (0.894, -1.775, 2.757); force (0.852, -1.958, 3.043)
H17: at (2.623, -1.447, 0.722); force (22.938, -5.199, 2.929)

## O=C(O)CC(=O)c1ccc(F)cc1

Energy above the relaxed shape: 7.277 eV

O1: at (0.215, 0.014, 4.553); force (-0.388, 0.967, 1.456)
C2: at (0.208, -0.541, 3.540); force (1.963, -6.379, -5.000)
O3: at (0.528, -2.036, 3.398); force (-0.457, 3.613, 6.036)
C4: at (0.179, -0.071, 2.082); force (-6.386, 3.328, 0.969)
C5: at (0.153, -0.793, 0.749); force (-2.234, 17.658, -0.216)
O6: at (0.291, -1.826, 0.921); force (2.589, -22.182, -0.497)
C7: at (-0.047, -0.051, -0.561); force (1.894, -5.798, 1.456)
C8: at (-0.155, 1.213, -0.507); force (-2.110, 9.616, -3.707)
C9: at (-0.319, 1.924, -1.853); force (0.149, -2.619, 0.656)
C10: at (-0.283, 1.091, -3.072); force (2.580, -3.088, 19.751)
F11: at (-0.477, 1.464, -4.087); force (-3.721, 8.800, -18.967)
C12: at (-0.100, -0.237, -2.984); force (0.996, -3.527, -1.957)
C13: at (0.130, -0.756, -1.760); force (-0.898, -4.607, 1.281)
H14: at (0.485, -2.344, 2.546); force (-0.355, -0.409, -3.350)
H15: at (0.824, 0.669, 2.034); force (3.384, 3.796, -0.083)
H16: at (-0.832, 0.563, 2.052); force (1.734, -0.927, 0.208)
H17: at (-0.331, 1.916, 0.348); force (0.459, -1.282, -0.675)
H18: at (-0.633, 2.969, -1.893); force (0.383, -0.335, -0.090)
H19: at (-0.120, -0.807, -4.061); force (0.170, 1.101, 3.129)
H20: at (0.180, -1.917, -1.613); force (0.246, 2.274, -0.401)

## COS(=O)(=O)OCC(F)(F)F

Energy above the relaxed shape: 5.749 eV

C1: at (-1.289, 0.415, -1.688); force (-2.398, 1.327, -5.732)
O2: at (0.034, 0.961, -1.436); force (-0.028, -2.941, -4.569)
S3: at (0.277, 1.829, -0.320); force (-5.141, 0.739, 11.732)
O4: at (1.606, 2.264, -0.034); force (-0.940, 0.041, -1.937)
O5: at (-1.017, 2.477, 0.138); force (4.479, -0.386, -2.576)
O6: at (0.018, 0.477, 1.023); force (-0.269, 2.255, -3.021)
C7: at (1.063, -0.466, 1.030); force (-4.713, 0.386, 4.474)
C8: at (0.463, -1.863, 1.351); force (-0.436, 9.111, -10.010)
F9: at (-0.279, -1.992, 2.271); force (-6.529, 0.041, 5.335)
F10: at (-0.027, -2.138, -0.001); force (-2.059, -0.242, 0.946)
F11: at (1.315, -2.642, 1.414); force (10.223, -9.140, 1.489)
H12: at (-2.059, 1.304, -1.838); force (1.900, -1.807, 0.608)
H13: at (-1.236, -0.125, -2.802); force (0.375, 1.646, 2.901)
H14: at (-1.732, -0.342, -1.104); force (0.664, -0.468, 1.778)
H15: at (1.717, -0.263, 0.328); force (2.856, -0.649, -4.384)
H16: at (1.564, -0.130, 1.851); force (2.017, 0.088, 2.966)

## CC(C)(C)c1ccc(-c2ccc(F)cc2)cc1

Energy above the relaxed shape: 0.606 eV

C1: at (-3.590, -1.672, 0.196); force (0.823, -0.087, -1.277)
C2: at (-2.383, -1.832, -0.744); force (1.151, -0.526, 0.930)
C3: at (-2.748, -1.521, -2.168); force (-1.584, -1.050, -0.765)
C4: at (-1.854, -3.297, -0.622); force (-1.717, 0.383, -2.260)
C5: at (-1.230, -0.922, -0.336); force (1.985, 0.399, -0.320)
C6: at (0.031, -0.915, -1.044); force (-2.221, -1.587, -1.495)
C7: at (1.053, -0.048, -0.768); force (-0.640, -0.175, 0.921)
C8: at (0.938, 0.806, 0.335); force (1.518, 0.585, -0.355)
C9: at (2.111, 1.683, 0.718); force (-1.071, -0.451, -2.096)
C10: at (2.422, 1.914, 2.015); force (0.710, 0.136, 2.013)
C11: at (3.515, 2.716, 2.386); force (-0.343, 0.112, -1.602)
C12: at (4.203, 3.316, 1.339); force (1.343, 0.739, 1.561)
F13: at (5.270, 4.141, 1.669); force (-1.001, -0.754, -0.391)
C14: at (3.931, 3.110, 0.008); force (1.396, 1.094, -0.668)
C15: at (2.895, 2.285, -0.293); force (-1.365, -0.898, -0.820)
C16: at (-0.245, 0.796, 1.045); force (1.593, 1.962, 1.622)
C17: at (-1.254, -0.044, 0.741); force (-2.731, -1.141, -0.090)
H18: at (-3.300, -1.902, 1.190); force (0.115, -0.273, 0.971)
H19: at (-4.351, -2.351, -0.137); force (-0.496, -0.313, -0.021)
H20: at (-3.962, -0.670, 0.159); force (-0.357, 0.628, 0.001)
H21: at (-1.948, -1.673, -2.886); force (0.195, 0.106, 0.118)
H22: at (-3.133, -0.516, -2.247); force (0.035, 0.427, -0.124)
H23: at (-3.590, -2.199, -2.495); force (0.745, 0.561, 0.299)
H24: at (-2.691, -3.987, -0.956); force (1.055, 0.560, 0.536)
H25: at (-1.543, -3.495, 0.357); force (0.308, -0.442, 1.468)
H26: at (-1.006, -3.428, -1.295); force (-0.079, -0.139, 0.037)
H27: at (0.117, -1.619, -1.933); force (0.070, 0.992, 1.231)
H28: at (1.931, -0.132, -1.348); force (0.887, 0.174, -0.374)
H29: at (1.869, 1.414, 2.800); force (-0.071, 0.049, -0.035)
H30: at (3.804, 2.880, 3.394); force (0.127, 0.099, 0.555)
H31: at (4.560, 3.617, -0.764); force (-0.724, -0.559, 0.798)
H32: at (2.634, 2.114, -1.344); force (0.096, 0.040, 0.503)
H33: at (-0.324, 1.512, 1.897); force (-0.119, -0.734, -0.706)
H34: at (-2.166, -0.003, 1.346); force (0.363, 0.082, -0.166)

## CC(=O)CCC(=N)OCc1ccncc1

Energy above the relaxed shape: 7.606 eV

C1: at (-1.469, -2.288, 0.412); force (-0.462, 1.050, 3.791)
C2: at (-0.088, -2.325, 0.110); force (5.209, -0.067, -7.049)
O3: at (0.330, -2.385, -1.154); force (-1.935, 0.140, 5.276)
C4: at (0.999, -2.253, 1.162); force (3.453, -7.219, -6.747)
C5: at (2.384, -1.649, 0.709); force (-0.037, -7.071, 0.056)
C6: at (2.279, -0.288, 0.577); force (1.603, 8.701, 0.216)
N7: at (3.239, 0.549, 0.891); force (-20.023, 6.105, -5.705)
O8: at (1.030, 0.327, 0.095); force (3.028, -6.891, 3.049)
C9: at (0.863, 1.645, 0.160); force (0.997, -1.548, -9.466)
C10: at (-0.469, 1.786, -0.423); force (-2.350, 1.473, -0.509)
C11: at (-1.165, 0.950, -1.338); force (8.976, -3.672, 1.379)
C12: at (-2.301, 1.246, -1.802); force (-8.820, -2.493, -6.422)
N13: at (-3.214, 2.233, -1.591); force (3.370, 2.126, 3.031)
C14: at (-2.589, 3.083, -0.692); force (1.044, -1.185, 0.017)
C15: at (-1.214, 2.875, -0.090); force (-3.318, 2.198, -0.003)
H16: at (-1.606, -1.241, 0.832); force (-0.278, -1.174, -0.194)
H17: at (-1.642, -3.039, 1.217); force (-0.314, 0.669, -0.346)
H18: at (-2.096, -2.425, -0.388); force (-1.219, -0.380, -1.879)
H19: at (1.180, -3.533, 1.414); force (-0.427, 3.646, -0.565)
H20: at (0.656, -1.886, 1.946); force (-2.752, 3.433, 7.269)
H21: at (3.185, -2.002, 1.554); force (-1.799, 1.205, -2.264)
H22: at (2.676, -2.141, -0.337); force (-0.669, 0.880, 2.255)
H23: at (3.967, 0.270, 1.074); force (17.078, -7.348, 4.663)
H24: at (0.942, 2.201, 0.915); force (1.057, 3.463, 6.854)
H25: at (1.633, 1.979, -0.622); force (-0.891, 0.786, 0.995)
H26: at (-0.524, 0.013, -1.758); force (-1.973, 2.169, 1.046)
H27: at (-2.815, 0.474, -2.637); force (1.735, 1.767, 2.193)
H28: at (-3.144, 3.948, -0.371); force (-0.092, 0.161, 0.024)
H29: at (-0.909, 3.651, 0.668); force (-0.192, -0.926, -0.966)